Calculated reaction enthalpies from bond strengths (gas phase, 298.15 K, bond dissociation enthalpies in kcal/mol, machine-learned potential, ±0.6 kcal/mol)

c1ccc(CNc2cncnc2)cc1 + Cl → Clc1ccccc1 + CNc1cncnc1; broken C-C in c1ccc(CNc2cncnc2)cc1 94.4, Cl-H in Cl 103.0; formed C-Cl in Clc1ccccc1 96.9, C-H in CNc1cncnc1 92.1; ΔH 197.4 - 189.0 = 8.4 kcal/mol

c1ccc(COC2CCC3CSCCC3C2)nc1 + ClCl → Clc1cccc(COC2CCC3CSCCC3C2)n1 + Cl; broken C-H in c1ccc(COC2CCC3CSCCC3C2)nc1 109.5, Cl-Cl in ClCl 57.8; formed C-Cl in Clc1cccc(COC2CCC3CSCCC3C2)n1 88.8, H-Cl in Cl 103.0; ΔH 167.3 - 191.8 = -24.5 kcal/mol